## Tautomeric equilibria, computed (isolated molecules, 298.15 K, ±0.02 eV)

{"tautomer_a": "CN(CC1CC1)C(=O)CN", "tautomer_b": "CN(CC1CC1)C(O)=CN", "delta_h_a_to_b_ev": 1.008, "delta_g_a_to_b_ev": 1.055, "b_at_equilibrium": "<1"}
{"tautomer_a": "CN(CC1CC1)C(=O)CN", "tautomer_b": "CN(CC1CC1)C(O)C=N", "delta_h_a_to_b_ev": 0.945, "delta_g_a_to_b_ev": 1.011, "b_at_equilibrium": "<1"}
{"tautomer_a": "COC(=O)c1nc2ccc(SC)cc2[nH]1", "tautomer_b": "COC(=O)C1N=c2ccc(SC)cc2=N1", "delta_h_a_to_b_ev": 1.478, "delta_g_a_to_b_ev": 1.464, "b_at_equilibrium": "<1"}
{"tautomer_a": "COC(=O)c1nc2ccc(SC)cc2[nH]1", "tautomer_b": "COC(O)=C1N=c2ccc(SC)cc2=N1", "delta_h_a_to_b_ev": 1.204, "delta_g_a_to_b_ev": 1.227, "b_at_equilibrium": "<1"}
{"tautomer_a": "COC(=O)c1nc2ccc(SC)cc2[nH]1", "tautomer_b": "COC(=O)c1nc2cc(SC)ccc2[nH]1", "delta_h_a_to_b_ev": -0.027, "delta_g_a_to_b_ev": -0.020, "b_at_equilibrium": 68}
{"tautomer_a": "CC(C)c1c[nH]c(C(=O)O)n1", "tautomer_b": "CC(C)=c1cnc(=C(O)O)[nH]1", "delta_h_a_to_b_ev": 1.860, "delta_g_a_to_b_ev": 1.795, "b_at_equilibrium": "<1"}
{"tautomer_a": "CC(C)c1c[nH]c(C(=O)O)n1", "tautomer_b": "CC(C)c1cnc(C(=O)O)[nH]1", "delta_h_a_to_b_ev": 0.020, "delta_g_a_to_b_ev": 0.018, "b_at_equilibrium": 33}
{"tautomer_a": "CC(C)c1c[nH]c(C(=O)O)n1", "tautomer_b": "CC(C)C1=NC(=C(O)O)N=C1", "delta_h_a_to_b_ev": 0.974, "delta_g_a_to_b_ev": 0.973, "b_at_equilibrium": "<1"}
{"tautomer_a": "CC(C)c1c[nH]c(C(=O)O)n1", "tautomer_b": "CC(C)C1=NC(C(=O)O)N=C1", "delta_h_a_to_b_ev": 1.013, "delta_g_a_to_b_ev": 0.985, "b_at_equilibrium": "<1"}